## Calculated conformers of C#CC[C@H](N)Br (gas phase, atoms numbered as in the SMILES, hydrogens last, from a machine-learned potential, ±0.1 kcal/mol)

conformer: shape | relative energy (kcal/mol)
- 1: C2-C3-C4-N5 54°; C3-C4-N5-H11 -56° | 0.00
- 2: C2-C3-C4-N5 -66°; C3-C4-N5-H11 179° | 1.17
- 3: C2-C3-C4-N5 -172°; C3-C4-N5-H11 179° | 1.28
- 4: C2-C3-C4-N5 -64°; C3-C4-N5-H11 172° | 4.03
- 5: C2-C3-C4-N5 -175°; C3-C4-N5-H11 62° | 5.84